Distorted molecules: calculated positions (Å) and forces (kcal/mol/Å, ±0.2); atoms in the order of the SMILES, hydrogens last

## C=CC[C@H](O)c1ccc(C#N)cc1

Energy above the relaxed shape: 7.6 kcal/mol

24
positions, forces
C 0.412 -3.618 -1.872 -6.0 -24.3 -4.3
C 0.839 -2.374 -2.007 -13.9 25.7 3.6
C 0.138 -1.196 -1.382 8.2 1.7 15.3
C 0.940 -0.644 -0.157 28.0 -20.1 -56.1
O 1.100 -1.658 0.787 -4.7 12.2 27.6
C 0.259 0.535 0.407 -17.7 -12.0 49.3
C 0.386 1.787 -0.175 6.8 -27.6 -9.7
C -0.260 2.863 0.335 -25.4 14.1 31.8
C -1.059 2.708 1.489 -2.1 1.2 11.4
C -1.729 3.846 2.086 -29.6 44.2 14.0
N -2.321 4.768 2.541 34.6 -51.6 -24.0
C -1.189 1.463 2.131 25.7 -5.6 -37.0
C -0.520 0.352 1.591 8.5 58.8 -36.8
H -0.502 -3.892 -1.337 8.1 7.0 -1.9
H 0.926 -4.435 -2.370 -0.1 2.3 3.8
H 1.710 -2.145 -2.597 7.0 -2.3 -2.2
H -0.827 -1.485 -0.996 -9.5 -5.8 1.9
H -0.035 -0.369 -2.063 3.8 0.0 -7.7
H 1.943 -0.363 -0.602 -17.1 1.1 15.4
H 1.334 -2.485 0.381 2.3 -6.6 -13.0
H 0.988 1.856 -1.057 6.7 5.9 -7.6
H -0.169 3.835 -0.086 1.6 11.7 -7.4
H -1.770 1.344 3.000 -13.9 2.2 19.9
H -0.571 -0.579 2.052 -1.0 -32.3 13.8

## CP(C)/C=N/OC(=O)CC(=O)O

Energy above the relaxed shape: 22.3 kcal/mol

22
positions, forces
C -2.631 -1.399 1.655 -0.2 0.2 0.0
P -1.074 -0.562 2.155 -0.1 -0.2 0.4
C -1.281 1.062 1.337 0.1 0.3 -0.4
C 0.027 -1.373 0.960 -0.1 -0.5 0.0
N 0.768 -0.676 0.193 -0.3 1.7 -0.5
O 1.578 -1.532 -0.600 5.1 5.7 2.7
C 2.365 -0.854 -1.485 -14.4 -31.1 -31.3
O 3.064 -1.486 -2.219 12.5 -15.2 3.9
C 2.271 0.581 -1.630 31.5 62.1 159.6
C 0.981 1.220 -1.794 -24.5 0.8 -32.2
O 0.153 0.678 -2.472 -24.1 2.1 -1.7
O 0.831 2.462 -1.295 6.8 -5.2 3.3
H -2.837 -1.287 0.591 0.0 0.0 0.0
H -3.452 -0.969 2.227 0.1 -0.1 -0.1
H -2.573 -2.458 1.903 0.0 -0.2 0.0
H -2.059 1.613 1.866 0.0 -0.1 0.0
H -1.558 0.948 0.289 0.0 0.0 0.2
H -0.354 1.627 1.401 -0.1 -0.1 0.0
H 0.087 -2.460 0.941 0.1 0.1 0.1
H 3.054 1.007 -2.164 24.4 8.7 -35.9
H 2.613 1.011 -0.448 -18.2 -26.8 -68.3
H -0.028 2.776 -1.607 1.2 -2.4 0.2

## O=C1[C@H](CCO)CC[C@@H]1[N+](=O)[O-]

Energy above the relaxed shape: 101.1 kcal/mol

23
positions, forces
O 1.658 0.945 1.707 43.2 -31.5 45.8
C 0.711 0.853 1.013 -0.6 -26.4 -30.1
C -0.148 -0.292 0.483 48.5 -111.3 137.6
C 0.685 -1.627 0.247 121.9 106.9 145.4
C -0.038 -2.709 -0.116 -89.2 -135.2 22.9
O -1.043 -2.923 0.936 -27.5 -16.5 -11.3
C -0.868 0.029 -0.624 -22.3 160.4 -171.8
C -0.976 1.784 -0.363 -82.5 -67.0 -43.6
C 0.248 2.032 0.372 -46.5 193.4 -40.1
N 1.172 2.667 -0.713 92.9 -27.9 -25.9
O 1.711 1.800 -1.542 -46.6 60.4 53.6
O 1.528 3.875 -0.666 -35.3 -66.2 -0.6
H -0.894 -0.508 1.351 28.3 3.6 -24.2
H 1.501 -1.426 -0.384 16.8 12.0 -35.9
H 1.373 -1.819 1.252 -47.0 7.6 -44.8
H -0.461 -2.503 -1.028 -40.5 8.1 -53.6
H 0.369 -3.717 -0.221 27.5 12.0 -1.7
H -1.660 -3.684 0.745 31.3 31.5 -0.6
H -0.126 0.199 -1.644 -52.8 -33.2 57.4
H -1.920 -0.240 -0.812 21.8 -12.7 1.1
H -1.911 1.873 0.217 15.0 3.4 7.7
H -1.212 2.366 -1.295 18.4 -15.1 18.5
H 0.013 3.038 0.960 25.4 -56.2 -5.7